Tautomeric equilibria, calculated (isolated molecules, 298.15 K, ±0.016 eV)

tautomer A: tautomer B, ΔH (A to B) (eV), ΔG (A to B) (eV), B at equilibrium (%)
O=NCn1cnnn1: ON=Cn1cnnn1, -0.785, -0.737, >99
C=Cc1cc(=S)[nH]o1: C=Cc1cc(S)no1, -0.399, -0.415, >99
OB(O)c1c[nH]nn1: OB(O)c1cnn[nH]1, 0.150, 0.139, <1
OB(O)c1cn[nH]n1: OB(O)c1cnn[nH]1, 0.002, 0.003, 47
N=C(O)CC=C=[N+]([O-])O: NC(=O)CC=C[N+](=O)[O-], -2.161, -2.115, >99
NC(=O)CC=C=[N+]([O-])O: NC(=O)CC=C[N+](=O)[O-], -1.560, -1.555, >99
NC(O)=CC=C[N+](=O)[O-]: NC(=O)CC=C[N+](=O)[O-], -0.595, -0.573, >99
NC(O)=CC=C=[N+]([O-])O: NC(=O)CC=C[N+](=O)[O-], -2.281, -2.242, >99
OC=C1CN1CO: O=CC1CN1CO, -0.751, -0.780, >99
C=C(O)ON=CC#N: CC(=O)ON=CC#N, -0.984, -1.017, >99
COC(S)=CCC#N: COC(=S)CCC#N, -0.630, -0.598, >99
CN(C)C1=C(O)CCC1: CN(C)C1CCCC1=O, -0.277, -0.264, >99
CN(C)C1CCC=C1O: CN(C)C1CCCC1=O, -0.306, -0.323, >99
CN(C)C=C(O)NCN: CN(C)CC(=O)NCN, -0.976, -0.977, >99
CN(C)CC(O)=NCN: CN(C)CC(=O)NCN, -0.690, -0.689, >99
CCNC=CO: CCNCC=O, -0.259, -0.237, >99
OC(O)=CCC=S: O=C(O)CCC=S, -0.960, -0.993, >99
OC(O)=CC=CS: O=C(O)CCC=S, -0.776, -0.812, >99
O=C(O)CC=CS: O=C(O)CCC=S, 0.040, 0.021, 31
O=CC1N=NC(=O)N1: O=Cc1n[nH]c(O)n1, -0.839, -0.822, >99
O=Cc1nnc(O)[nH]1: O=Cc1n[nH]c(O)n1, -0.109, -0.111, 99
O=CC1N=NC(O)=N1: O=Cc1n[nH]c(O)n1, -1.197, -1.177, >99
O=Cc1n[nH]c(=O)[nH]1: O=Cc1n[nH]c(O)n1, 0.405, 0.406, <1